Calculated positions (Å), relaxed molecules. Atoms in the order of the SMILES, hydrogens last

N1: at (-0.817, -2.407, 1.188)
N2: at (-0.663, -1.323, 1.475)
C3: at (-0.482, -0.061, 1.768)
C4: at (-0.428, 0.939, 0.710)
O5: at (-0.247, 2.108, 0.996)
C6: at (-0.550, 0.474, -0.717)
Si7: at (1.110, -0.106, -1.395)
H8: at (-0.374, 0.186, 2.809)
H9: at (-0.892, 1.320, -1.310)
H10: at (-1.272, -0.339, -0.818)
H11: at (0.942, -0.513, -2.802)
H12: at (2.094, 0.985, -1.299)
H13: at (1.580, -1.264, -0.607)

Bonds of each atom but hydrogen, with their lengths:
N1: N2 1.132
N2: N1 1.132, C3 1.308
C3: N2 1.308, C4 1.457, H8 1.075
C4: C3 1.457, O5 1.217, C6 1.506
O5: C4 1.217
C6: C4 1.506, Si7 1.885, H9 1.088, H10 1.092
Si7: C6 1.885, H11 1.474, H12 1.472, H13 1.477

Double bonds: N1=N2, N2=C3, C4=O5

SMILES: [N-]=[N+]=CC(=O)C[SiH3]


C1: at (1.624, -1.979, -3.719)
C2: at (0.748, -1.014, -2.978)
O3: at (0.665, 0.165, -3.237)
N4: at (-0.042, -1.629, -1.973)
C5: at (-0.122, -0.984, -0.869)
C6: at (-0.931, -1.494, 0.224)
C7: at (-1.171, -0.845, 1.377)
C8: at (-0.754, 0.519, 1.733)
C9: at (-0.784, 1.590, 0.838)
C10: at (-0.378, 2.845, 1.275)
N11: at (0.042, 3.105, 2.515)
C12: at (0.050, 2.080, 3.372)
C13: at (-0.341, 0.792, 3.038)
H14: at (0.992, -2.684, -4.258)
H15: at (2.220, -2.556, -3.014)
H16: at (2.264, -1.444, -4.412)
H17: at (0.434, -0.057, -0.725)
H18: at (-1.326, -2.492, 0.083)
H19: at (-1.716, -1.376, 2.149)
H20: at (-1.144, 1.463, -0.173)
H21: at (-0.394, 3.684, 0.592)
H22: at (0.382, 2.305, 4.377)
H23: at (-0.316, 0.007, 3.781)

Bonds of each atom but hydrogen, with their lengths:
C1: C2 1.499, H14 1.089, H15 1.089, H16 1.084
C2: C1 1.499, O3 1.210, N4 1.419
O3: C2 1.210
N4: C2 1.419, C5 1.281
C5: N4 1.281, C6 1.452, H17 1.091
C6: C5 1.452, C7 1.345, H18 1.083
C7: C6 1.345, C8 1.470, H19 1.084
C8: C7 1.470, C9 1.396, C13 1.396
C9: C8 1.396, C10 1.390, H20 1.081
C10: C9 1.390, N11 1.335, H21 1.082
N11: C10 1.335, C12 1.336
C12: N11 1.336, C13 1.387, H22 1.082
C13: C8 1.396, C12 1.387, H23 1.081

Double bonds: C2=O3, N4=C5, C6=C7
Aromatic bonds: C8:C9, C8:C13, C9:C10, C10:N11, N11:C12, C12:C13

SMILES: CC(=O)/N=C/C=C\c1ccncc1